Computed reaction enthalpies from bond strengths (isolated molecules, 298.15 K, bond dissociation enthalpies in kJ/mol, from a machine-learned potential, ±2 kJ/mol)

O=C(O)C(CC1CC1)c1ccc([N+](=O)[O-])cc1 + ClCl -> O=C(O)C(CCl)c1ccc([N+](=O)[O-])cc1 + ClC1CC1
Broken: C-C in O=C(O)C(CC1CC1)c1ccc([N+](=O)[O-])cc1 419.3, Cl-Cl in ClCl 242.0
Formed: C-Cl in O=C(O)C(CCl)c1ccc([N+](=O)[O-])cc1 354.0, C-Cl in ClC1CC1 383.8
ΔH = 661.3 - 737.8 = -76.5 kJ/mol

CC#CCC(=N)C(=O)OC + [H][H] -> C#CC + COC(=O)C(C)=N
Broken: C-C in CC#CCC(=N)C(=O)OC 470.3, H-H in [H][H] 435.4
Formed: C-H in C#CC 558.1, C-H in COC(=O)C(C)=N 384.8
ΔH = 905.7 - 942.9 = -37.2 kJ/mol

Fc1cccnc1F + Br -> Fc1cccnc1Br + F
Broken: C-F in Fc1cccnc1F 517.2, Br-H in Br 364.7
Formed: C-Br in Fc1cccnc1Br 319.9, F-H in F 570.3
ΔH = 881.9 - 890.2 = -8.3 kJ/mol